## Bond dissociation enthalpy by substituent, calculated (gas phase, 298.15 K, machine-learned potential, ±2 kJ/mol)

substituent	molecule	product	bond dissociation enthalpy (kJ/mol)
ethynyl	C#CCC(O)CCc1ccccc1	C#C[CH2] + O[CH]CCc1ccccc1	323.0
dimethylamino	CN(C)CC(O)CCc1ccccc1	[CH2]N(C)C + O[CH]CCc1ccccc1	336.7
cyano	N#CCC(O)CCc1ccccc1	[CH2]C#N + O[CH]CCc1ccccc1	337.4
acetamido	CC(=O)NCC(O)CCc1ccccc1	[CH2]NC(C)=O + O[CH]CCc1ccccc1	351.4
methoxycarbonyl	COC(=O)CC(O)CCc1ccccc1	[CH2]C(=O)OC + O[CH]CCc1ccccc1	355.0
tert-butyl	CC(C)(C)CC(O)CCc1ccccc1	[CH2]C(C)(C)C + O[CH]CCc1ccccc1	356.9
methoxy	COCC(O)CCc1ccccc1	[CH2]OC + O[CH]CCc1ccccc1	357.0
carboxy	O=C(O)CC(O)CCc1ccccc1	[CH2]C(=O)O + O[CH]CCc1ccccc1	358.3
chloro	OC(CCl)CCc1ccccc1	O[CH]CCc1ccccc1 + [CH2]Cl	364.1
nitro	O=[N+]([O-])CC(O)CCc1ccccc1	[CH2][N+](=O)[O-] + O[CH]CCc1ccccc1	370.2
aminomethyl	NCCC(O)CCc1ccccc1	[CH2]CN + O[CH]CCc1ccccc1	370.9
trifluoromethyl	OC(CCc1ccccc1)CC(F)(F)F	O[CH]CCc1ccccc1 + [CH2]C(F)(F)F	375.9

substituent	molecule	product	bond dissociation enthalpy (kJ/mol)
methylthio	CSCC(=O)CC(O)C#N	CSCC(=O)[CH]C(O)C#N + [H]	396.5
methoxy	COCC(=O)CC(O)C#N	COCC(=O)[CH]C(O)C#N + [H]	398.6
chloro	N#CC(O)CC(=O)CCl	N#CC(O)[CH]C(=O)CCl + [H]	400.2
bromo	N#CC(O)CC(=O)CBr	N#CC(O)[CH]C(=O)CBr + [H]	400.4
4-methoxyphenyl	COc1ccc(CC(=O)CC(O)C#N)cc1	COc1ccc(CC(=O)[CH]C(O)C#N)cc1 + [H]	400.8
H	CC(=O)CC(O)C#N	CC(=O)[CH]C(O)C#N + [H]	401.7
propargyl	C#CCCC(=O)CC(O)C#N	C#CCCC(=O)[CH]C(O)C#N + [H]	402.1

substituent	molecule	product	bond dissociation enthalpy (kJ/mol)
carbamoyl	NC(=O)c1ccc(F)cc1	NC(=O)c1[c]cc(F)cc1 + [H]	464.9
dimethylamino	CN(C)c1ccc(F)cc1	CN(C)c1[c]cc(F)cc1 + [H]	466.4
cyclopropyl	Fc1ccc(C2CC2)cc1 ((4-fluorophenyl)cyclopropane)	Fc1c[c]c(C2CC2)cc1 + [H]	470.1
ethyl	CCc1ccc(F)cc1	CCc1[c]cc(F)cc1 + [H]	471.8
phenyl	Fc1ccc(-c2ccccc2)cc1 ((4-fluorophenyl)benzene)	Fc1c[c]c(-c2ccccc2)cc1 + [H]	472.2
H	Fc1ccccc1 (fluorobenzene)	Fc1c[c]ccc1 + [H]	472.6
carboxymethyl	O=C(O)Cc1ccc(F)cc1	O=C(O)Cc1[c]cc(F)cc1 + [H]	472.9
hydroxy	Oc1ccc(F)cc1	Oc1[c]cc(F)cc1 + [H]	475.1
methoxycarbonyl	COC(=O)c1ccc(F)cc1	COC(=O)c1[c]cc(F)cc1 + [H]	477.1
trifluoromethyl	Fc1ccc(C(F)(F)F)cc1	Fc1c[c]c(C(F)(F)F)cc1 + [H]	479.1
chloro	Fc1ccc(Cl)cc1	Fc1c[c]c(Cl)cc1 + [H]	480.1
methylsulfonyl	CS(=O)(=O)c1ccc(F)cc1	CS(=O)(=O)c1[c]cc(F)cc1 + [H]	480.4